Calculated conformers of C=C(C)C/C(=N/C)C(N)=O (isolated molecules, atoms numbered as in the SMILES, hydrogens last, from a machine-learned potential, ±0.004 eV)

| conformer | shape | ΔE (eV) |
| --- | --- | --- |
| 1 | C1-C2-C4-C5 -118°; C2-C4-C5-N6 -96°; C4-C5-C8-N9 -50°; C5-C8-N9-H21 8° | 0.000 |
| 2 | C1-C2-C4-C5 20°; C2-C4-C5-N6 -98°; C4-C5-C8-N9 -53°; C5-C8-N9-H21 -4° | 0.033 |
| 3 | C1-C2-C4-C5 -104°; C2-C4-C5-N6 -102°; C4-C5-C8-N9 -101°; C5-C8-N9-H21 170° | 0.042 |
| 4 | C1-C2-C4-C5 120°; C2-C4-C5-N6 124°; C4-C5-C8-N9 -71°; C5-C8-N9-H21 5° | 0.051 |
| 5 | C1-C2-C4-C5 -82°; C2-C4-C5-N6 123°; C4-C5-C8-N9 101°; C5-C8-N9-H21 -11° | 0.072 |